## Enthalpies of isomers, computed (isolated molecules, 298.15 K)

### C4H10N2O2 (±1.5 kJ/mol)

| isomer | ΔH relative to the lowest isomer listed (kJ/mol) |
| --- | --- |
| CC(=O)N[C@@H](N)CO | 20 |
| NC/C(CCO)=N\O | 222 |
| CN(C)/C(CO)=N/O | 261 |
| COC(=O)[C@@H](N)CN | 55 |
| NC[C@@H](N)CC(=O)O | 0 |
| COC/C(CN)=N/O | 279 |

### C12H9NOS (±3 kJ/mol)

| isomer | ΔH relative to the lowest isomer listed (kJ/mol) |
| --- | --- |
| N#Cc1ccc(-c2ccc(CO)s2)cc1 | 0 |
| COc1ccc(-c2ccc(C#N)s2)cc1 | 30 |
| C=C/C=C(/C(=O)S)c1ccc(C#N)cc1 | 56 |
| C#CCC(=S)OCc1ccc(C#N)cc1 | 200 |
| COc1ccc(-c2ccc(C#N)cc2)s1 | 42 |
| c1coc(-c2ccc(-c3cccs3)[nH]2)c1 | 32 |

### C14H22BNO4 (±1.3 kJ/mol)

| isomer | ΔH relative to the lowest isomer listed (kJ/mol) |
| --- | --- |
| CCOB(O)[C@@H]1C[C@@H]1C#C[C@@H]1CCNCO[C@@H]1C(C)=O | 7 |
| CCOB(O)[C@@H]1C[C@@H]1C#C[C@H]1CCNCO[C@H]1C(C)=O | 0 |
| CCOB(O)[C@@H]1C[C@@H]1C#C[C@@H]1CCNCO[C@H]1C(C)=O | 9 |
| CCOB(O)[C@@H]1C[C@@H]1C#C[C@H]1CCNCO[C@@H]1C(C)=O | 14 |

### C6H11ClO3S (±0.9 kJ/mol)

| isomer | ΔH relative to the lowest isomer listed (kJ/mol) |
| --- | --- |
| CS(=O)(=O)[C@@H]1CC[C@@H](Cl)OC1 | 4 |
| CS(=O)(=O)[C@@H]1CC[C@H](Cl)OC1 | 0 |